## Calculated bond strengths (isolated molecules, 298.15 K, ±2 kJ/mol)

### CC(Cl)CCCO

{"bond": "C-C", "radicals_formed": "[CH3] + OCCC[CH]Cl", "bond_dissociation_enthalpy_kj_per_mol": 371.2}
{"bond": "C-Cl", "radicals_formed": "C[CH]CCCO + [Cl]", "bond_dissociation_enthalpy_kj_per_mol": 360.2}
{"bond": "C-C", "radicals_formed": "C[CH]Cl + [CH2]CCO", "bond_dissociation_enthalpy_kj_per_mol": 371.0}
{"bond": "C-C", "radicals_formed": "[CH2]C(C)Cl + [CH2]CO", "bond_dissociation_enthalpy_kj_per_mol": 375.9}
{"bond": "C-C", "radicals_formed": "[CH2]CC(C)Cl + [CH2]O", "bond_dissociation_enthalpy_kj_per_mol": 363.7}
{"bond": "C-O", "radicals_formed": "[CH2]CCC(C)Cl + [OH]", "bond_dissociation_enthalpy_kj_per_mol": 394.8}
{"bond": "C-H", "radicals_formed": "[CH2]C(Cl)CCCO + [H]", "bond_dissociation_enthalpy_kj_per_mol": 425.5}
{"bond": "C-H", "radicals_formed": "C[C](Cl)CCCO + [H]", "bond_dissociation_enthalpy_kj_per_mol": 402.3}
{"bond": "C-H", "radicals_formed": "CC(Cl)[CH]CCO + [H]", "bond_dissociation_enthalpy_kj_per_mol": 412.7}
{"bond": "C-H", "radicals_formed": "CC(Cl)C[CH]CO + [H]", "bond_dissociation_enthalpy_kj_per_mol": 416.5}
{"bond": "C-H", "radicals_formed": "CC(Cl)CC[CH]O + [H]", "bond_dissociation_enthalpy_kj_per_mol": 397.4}
{"bond": "O-H", "radicals_formed": "CC(Cl)CCC[O] + [H]", "bond_dissociation_enthalpy_kj_per_mol": 439.9}

### CN(CN)C(=O)CCO

{"bond": "C-N", "radicals_formed": "[CH3] + NC[N]C(=O)CCO", "bond_dissociation_enthalpy_kj_per_mol": 374.3}
{"bond": "C-N", "radicals_formed": "C[N]C(=O)CCO + [CH2]N", "bond_dissociation_enthalpy_kj_per_mol": 360.4}
{"bond": "C-N", "radicals_formed": "[CH2]N(C)C(=O)CCO + [NH2]", "bond_dissociation_enthalpy_kj_per_mol": 336.7}
{"bond": "C-N", "radicals_formed": "C[N]CN + O=[C]CCO", "bond_dissociation_enthalpy_kj_per_mol": 385.8}
{"bond": "C-C", "radicals_formed": "CN([C]=O)CN + [CH2]CO", "bond_dissociation_enthalpy_kj_per_mol": 370.9}
{"bond": "C-C", "radicals_formed": "[CH2]C(=O)N(C)CN + [CH2]O", "bond_dissociation_enthalpy_kj_per_mol": 361.7}
{"bond": "C-O", "radicals_formed": "[CH2]CC(=O)N(C)CN + [OH]", "bond_dissociation_enthalpy_kj_per_mol": 406.9}
{"bond": "C-H", "radicals_formed": "[CH2]N(CN)C(=O)CCO + [H]", "bond_dissociation_enthalpy_kj_per_mol": 381.8}
{"bond": "C-H", "radicals_formed": "CN([CH]N)C(=O)CCO + [H]", "bond_dissociation_enthalpy_kj_per_mol": 382.4}
{"bond": "N-H", "radicals_formed": "CN(C[NH])C(=O)CCO + [H]", "bond_dissociation_enthalpy_kj_per_mol": 423.2}
{"bond": "C-H", "radicals_formed": "CN(CN)C(=O)[CH]CO + [H]", "bond_dissociation_enthalpy_kj_per_mol": 403.8}
{"bond": "C-H", "radicals_formed": "CN(CN)C(=O)C[CH]O + [H]", "bond_dissociation_enthalpy_kj_per_mol": 394.6}
{"bond": "O-H", "radicals_formed": "CN(CN)C(=O)CC[O] + [H]", "bond_dissociation_enthalpy_kj_per_mol": 449.3}

### C=CC(=O)CC(C)(C)C

{"bond": "C-C", "radicals_formed": "[CH]=C + CC(C)(C)C[C]=O", "bond_dissociation_enthalpy_kj_per_mol": 392.4}
{"bond": "C-C", "radicals_formed": "C=C[C]=O + [CH2]C(C)(C)C", "bond_dissociation_enthalpy_kj_per_mol": 347.6}
{"bond": "C-C", "radicals_formed": "[CH2]C(=O)C=C + C[C](C)C", "bond_dissociation_enthalpy_kj_per_mol": 336.8}
{"bond": "C-C", "radicals_formed": "C=CC(=O)C[C](C)C + [CH3]", "bond_dissociation_enthalpy_kj_per_mol": 359.6}
{"bond": "C-H", "radicals_formed": "[CH]=CC(=O)CC(C)(C)C + [H]", "bond_dissociation_enthalpy_kj_per_mol": 461.5}
{"bond": "C-H", "radicals_formed": "C=[C]C(=O)CC(C)(C)C + [H]", "bond_dissociation_enthalpy_kj_per_mol": 449.3}
{"bond": "C-H", "radicals_formed": "C=CC(=O)[CH]C(C)(C)C + [H]", "bond_dissociation_enthalpy_kj_per_mol": 383.1}
{"bond": "C-H", "radicals_formed": "[CH2]C(C)(C)CC(=O)C=C + [H]", "bond_dissociation_enthalpy_kj_per_mol": 428.5}

### CC(N)(O)C(N)=O

{"bond": "C-C", "radicals_formed": "[CH3] + N[C](O)C(N)=O", "bond_dissociation_enthalpy_kj_per_mol": 321.8}
{"bond": "C-N", "radicals_formed": "C[C](O)C(N)=O + [NH2]", "bond_dissociation_enthalpy_kj_per_mol": 332.7}
{"bond": "C-O", "radicals_formed": "C[C](N)C(N)=O + [OH]", "bond_dissociation_enthalpy_kj_per_mol": 364.5}
{"bond": "C-C", "radicals_formed": "C[C](N)O + N[C]=O", "bond_dissociation_enthalpy_kj_per_mol": 361.4}
{"bond": "C-N", "radicals_formed": "CC(N)(O)[C]=O + [NH2]", "bond_dissociation_enthalpy_kj_per_mol": 435.4}
{"bond": "C-H", "radicals_formed": "[CH2]C(N)(O)C(N)=O + [H]", "bond_dissociation_enthalpy_kj_per_mol": 431.4}
{"bond": "N-H", "radicals_formed": "CC([NH])(O)C(N)=O + [H]", "bond_dissociation_enthalpy_kj_per_mol": 430.7}
{"bond": "O-H", "radicals_formed": "CC(N)([O])C(N)=O + [H]", "bond_dissociation_enthalpy_kj_per_mol": 451.4}
{"bond": "N-H", "radicals_formed": "CC(N)(O)C([NH])=O + [H]", "bond_dissociation_enthalpy_kj_per_mol": 485.2}

### O=C1CCC(O)CC1O

{"bond": "C-O", "radicals_formed": "O=C1CC[CH]CC1O + [OH]", "bond_dissociation_enthalpy_kj_per_mol": 400.4}
{"bond": "C-O", "radicals_formed": "O=C1[CH]CC(O)CC1 + [OH]", "bond_dissociation_enthalpy_kj_per_mol": 377.9}
{"bond": "C-H", "radicals_formed": "O=C1[CH]CC(O)CC1O + [H]", "bond_dissociation_enthalpy_kj_per_mol": 390.1}
{"bond": "C-H", "radicals_formed": "O=C1C[CH]C(O)CC1O + [H]", "bond_dissociation_enthalpy_kj_per_mol": 417.8}
{"bond": "C-H", "radicals_formed": "O=C1CC[C](O)CC1O + [H]", "bond_dissociation_enthalpy_kj_per_mol": 396.4}
{"bond": "O-H", "radicals_formed": "[O]C1CCC(=O)C(O)C1 + [H]", "bond_dissociation_enthalpy_kj_per_mol": 445.5}
{"bond": "C-H", "radicals_formed": "O=C1CCC(O)[CH]C1O + [H]", "bond_dissociation_enthalpy_kj_per_mol": 418.6}
{"bond": "C-H", "radicals_formed": "O=C1CCC(O)C[C]1O + [H]", "bond_dissociation_enthalpy_kj_per_mol": 329.4}
{"bond": "O-H", "radicals_formed": "[O]C1CC(O)CCC1=O + [H]", "bond_dissociation_enthalpy_kj_per_mol": 445.3}

### NC(=O)Cc1ncon1

{"bond": "C-N", "radicals_formed": "[NH2] + O=[C]Cc1ncon1", "bond_dissociation_enthalpy_kj_per_mol": 423.6}
{"bond": "C-C", "radicals_formed": "N[C]=O + [CH2]c1ncon1", "bond_dissociation_enthalpy_kj_per_mol": 331.0}
{"bond": "C-C", "radicals_formed": "[CH2]C(N)=O + [c]1ncon1", "bond_dissociation_enthalpy_kj_per_mol": 458.3}
{"bond": "N-H", "radicals_formed": "[NH]C(=O)Cc1ncon1 + [H]", "bond_dissociation_enthalpy_kj_per_mol": 481.6}
{"bond": "C-H", "radicals_formed": "NC(=O)[CH]c1ncon1 + [H]", "bond_dissociation_enthalpy_kj_per_mol": 372.9}
{"bond": "C-H", "radicals_formed": "NC(=O)Cc1n[c]on1 + [H]", "bond_dissociation_enthalpy_kj_per_mol": 499.0}

### O=[N+]([O-])C1CSCS1

{"bond": "C-H", "radicals_formed": "O=[N+]([O-])[C]1CSCS1 + [H]", "bond_dissociation_enthalpy_kj_per_mol": 359.4}
{"bond": "C-H", "radicals_formed": "O=[N+]([O-])C1[CH]SCS1 + [H]", "bond_dissociation_enthalpy_kj_per_mol": 371.6}
{"bond": "C-H", "radicals_formed": "O=[N+]([O-])C1CS[CH]S1 + [H]", "bond_dissociation_enthalpy_kj_per_mol": 369.1}
{"bond": "C-N", "radicals_formed": "O=[N+][O-] + [CH]1CSCS1", "bond_dissociation_enthalpy_kj_per_mol": 209.8}

### C1=CC(C2CC2)CCC1

{"bond": "C-C", "radicals_formed": "[CH]1C=CCCC1 + [CH]1CC1", "bond_dissociation_enthalpy_kj_per_mol": 346.5}
{"bond": "C-H", "radicals_formed": "[C]1=CC(C2CC2)CCC1 + [H]", "bond_dissociation_enthalpy_kj_per_mol": 456.2}
{"bond": "C-H", "radicals_formed": "[C]1=CCCCC1C1CC1 + [H]", "bond_dissociation_enthalpy_kj_per_mol": 459.4}
{"bond": "C-H", "radicals_formed": "C1=C[C](C2CC2)CCC1 + [H]", "bond_dissociation_enthalpy_kj_per_mol": 339.6}
{"bond": "C-H", "radicals_formed": "C1=CC([C]2CC2)CCC1 + [H]", "bond_dissociation_enthalpy_kj_per_mol": 447.7}
{"bond": "C-H", "radicals_formed": "[CH]1CC1C1C=CCCC1 + [H]", "bond_dissociation_enthalpy_kj_per_mol": 455.1}
{"bond": "C-H", "radicals_formed": "[CH]1CCC=CC1C1CC1 + [H]", "bond_dissociation_enthalpy_kj_per_mol": 414.9}
{"bond": "C-H", "radicals_formed": "[CH]1CC=CC(C2CC2)C1 + [H]", "bond_dissociation_enthalpy_kj_per_mol": 412.9}
{"bond": "C-H", "radicals_formed": "[CH]1C=CC(C2CC2)CC1 + [H]", "bond_dissociation_enthalpy_kj_per_mol": 350.8}